Bond dissociation enthalpy by substituent, calculated (isolated molecules, 298.15 K, from a machine-learned potential, ±2 kJ/mol)

| substituent | molecule | product | bond dissociation enthalpy (kJ/mol) |
| --- | --- | --- | --- |
| aminomethyl | NCc1ccc2nc(C(F)(F)F)[nH]c2c1 | NCc1c[c]c2nc(C(F)(F)F)[nH]c2c1 + [H] | 480 |
| methoxycarbonyl | COC(=O)c1ccc2nc(C(F)(F)F)[nH]c2c1 | COC(=O)c1c[c]c2nc(C(F)(F)F)[nH]c2c1 + [H] | 482 |
| acetyl | CC(=O)c1ccc2nc(C(F)(F)F)[nH]c2c1 | CC(=O)c1c[c]c2nc(C(F)(F)F)[nH]c2c1 + [H] | 482 |
| trifluoromethyl | FC(F)(F)c1ccc2nc(C(F)(F)F)[nH]c2c1 | FC(F)(F)c1c[c]c2nc(C(F)(F)F)[nH]c2c1 + [H] | 484 |
| amino | Nc1ccc2nc(C(F)(F)F)[nH]c2c1 | Nc1c[c]c2nc(C(F)(F)F)[nH]c2c1 + [H] | 480 |
| nitro | O=[N+]([O-])c1ccc2nc(C(F)(F)F)[nH]c2c1 | O=[N+]([O-])c1c[c]c2nc(C(F)(F)F)[nH]c2c1 + [H] | 484 |
| carbamoyl | NC(=O)c1ccc2nc(C(F)(F)F)[nH]c2c1 | NC(=O)c1c[c]c2nc(C(F)(F)F)[nH]c2c1 + [H] | 482 |
| isopropyl | CC(C)c1ccc2nc(C(F)(F)F)[nH]c2c1 | CC(C)c1c[c]c2nc(C(F)(F)F)[nH]c2c1 + [H] | 480 |
| methoxy | COc1ccc2nc(C(F)(F)F)[nH]c2c1 | COc1c[c]c2nc(C(F)(F)F)[nH]c2c1 + [H] | 481 |
| methylthio | CSc1ccc2nc(C(F)(F)F)[nH]c2c1 | CSc1c[c]c2nc(C(F)(F)F)[nH]c2c1 + [H] | 480 |
| methylsulfonyl | CS(=O)(=O)c1ccc2nc(C(F)(F)F)[nH]c2c1 | CS(=O)(=O)c1c[c]c2nc(C(F)(F)F)[nH]c2c1 + [H] | 483 |
| cyano | N#Cc1ccc2nc(C(F)(F)F)[nH]c2c1 | N#Cc1c[c]c2nc(C(F)(F)F)[nH]c2c1 + [H] | 484 |
| fluoro | Fc1ccc2nc(C(F)(F)F)[nH]c2c1 | Fc1c[c]c2nc(C(F)(F)F)[nH]c2c1 + [H] | 483 |
| dimethylamino | CN(C)c1ccc2nc(C(F)(F)F)[nH]c2c1 | CN(C)c1c[c]c2nc(C(F)(F)F)[nH]c2c1 + [H] | 479 |
| H | FC(F)(F)c1nc2ccccc2[nH]1 | FC(F)(F)c1nc2[c]cccc2[nH]1 + [H] | 481 |
| acetoxy | CC(=O)Oc1ccc2nc(C(F)(F)F)[nH]c2c1 | CC(=O)Oc1c[c]c2nc(C(F)(F)F)[nH]c2c1 + [H] | 482 |
| vinyl | C=Cc1ccc2nc(C(F)(F)F)[nH]c2c1 | C=Cc1c[c]c2nc(C(F)(F)F)[nH]c2c1 + [H] | 481 |
| hydroxymethyl | OCc1ccc2nc(C(F)(F)F)[nH]c2c1 | OCc1c[c]c2nc(C(F)(F)F)[nH]c2c1 + [H] | 481 |
| acetamido | CC(=O)Nc1ccc2nc(C(F)(F)F)[nH]c2c1 | CC(=O)Nc1c[c]c2nc(C(F)(F)F)[nH]c2c1 + [H] | 481 |
| carboxy | O=C(O)c1ccc2nc(C(F)(F)F)[nH]c2c1 | O=C(O)c1c[c]c2nc(C(F)(F)F)[nH]c2c1 + [H] | 483 |

| substituent | molecule | product | bond dissociation enthalpy (kJ/mol) |
| --- | --- | --- | --- |
| fluoro | FCC(F)C(F)F | [CH2]F + F[CH]C(F)F | 388 |
| cyano | N#CCC(F)C(F)F | [CH2]C#N + F[CH]C(F)F | 352 |
| methoxycarbonyl | COC(=O)CC(F)C(F)F | [CH2]C(=O)OC + F[CH]C(F)F | 374 |
| isopropyl | CC(C)CC(F)C(F)F | [CH2]C(C)C + F[CH]C(F)F | 392 |
| H | CC(F)C(F)F | [CH3] + F[CH]C(F)F | 396 |
| carboxy | O=C(O)CC(F)C(F)F | [CH2]C(=O)O + F[CH]C(F)F | 373 |